Vibrations, calculated (gas phase, harmonic)

CCc1ccc(C#N)cc1/N=C(/Cl)c1cnsn1, C12H9ClN4S

Frequencies (harmonic, cm-1): 21, 45, 54, 65, 80, 90, 130, 150, 181, 188, 221, 226, 252, 313, 352, 383, 412, 435, 473, 500, 528, 541, 565, 594, 628, 644, 695, 712, 733, 765, 769, 794, 816, 848, 868, 898, 905, 928, 954, 977, 989, 1040, 1072, 1090, 1145, 1171, 1225, 1233, 1262, 1286, 1296, 1339, 1345, 1365, 1380, 1411, 1433, 1490, 1500, 1507, 1511, 1533, 1608, 1650, 1691, 2281, 3037, 3051, 3094, 3118, 3121, 3183, 3197, 3214, 3230
Zero-point energy: 501.4 kJ/mol
Entropy at 298.15 K (vibrations below 60 cm^-1 counted as 60): 546.5 J/(mol K)
Rotational constants (GHz): 0.408, 0.293, 0.220

CCc1ccc(C#N)cc1/N=C(\Cl)c1cnsn1, C12H9ClN4S

Frequencies (harmonic, cm-1): 24, 35, 49, 56, 70, 88, 126, 150, 176, 184, 211, 226, 246, 320, 355, 381, 412, 443, 471, 498, 531, 558, 579, 586, 623, 667, 698, 710, 713, 762, 769, 796, 808, 846, 859, 880, 910, 915, 961, 976, 987, 1038, 1071, 1090, 1144, 1172, 1220, 1225, 1261, 1284, 1297, 1342, 1362, 1367, 1393, 1415, 1437, 1491, 1505, 1510, 1517, 1536, 1610, 1654, 1697, 2280, 3040, 3050, 3093, 3121, 3123, 3184, 3207, 3213, 3244
Zero-point energy: 501.5 kJ/mol
Entropy at 298.15 K (vibrations below 60 cm^-1 counted as 60): 550.1 J/(mol K)
Rotational constants (GHz): 0.647, 0.189, 0.166

N#CC[C@H]1C(=O)NC(=O)[C@H]1CCl, C7H7ClN2O2

Frequencies (harmonic, cm-1): 48, 63, 106, 115, 150, 173, 233, 260, 312, 371, 391, 448, 508, 601, 624, 635, 642, 692, 712, 774, 835, 858, 928, 970, 976, 1000, 1080, 1164, 1188, 1195, 1225, 1264, 1293, 1316, 1342, 1344, 1372, 1376, 1397, 1483, 1492, 1808, 1852, 2298, 3049, 3082, 3087, 3104, 3130, 3168, 3622
Zero-point energy: 365.8 kJ/mol
Entropy at 298.15 K (vibrations below 60 cm^-1 counted as 60): 439.8 J/(mol K)
Rotational constants (GHz): 1.023, 0.705, 0.590

C=CCC(=S)CF, C5H7FS

Frequencies (harmonic, cm-1): 53, 72, 86, 209, 262, 319, 415, 448, 523, 643, 777, 917, 935, 950, 1007, 1020, 1052, 1084, 1199, 1227, 1271, 1292, 1321, 1322, 1408, 1453, 1480, 1485, 1688, 3058, 3067, 3127, 3137, 3147, 3161, 3242
Zero-point energy: 286.2 kJ/mol
Entropy at 298.15 K (vibrations below 60 cm^-1 counted as 60): 376.4 J/(mol K)
Rotational constants (GHz): 2.859, 1.584, 1.127

c1ccc2cc(NCNc3nnn[nH]3)ccc2c1, C12H12N6

Frequencies (harmonic, cm-1): 21, 38, 58, 78, 126, 149, 183, 250, 281, 320, 340, 383, 406, 439, 471, 478, 495, 523, 540, 568, 620, 644, 655, 679, 713, 719, 749, 757, 773, 775, 785, 824, 850, 880, 917, 964, 966, 978, 993, 995, 1032, 1040, 1042, 1074, 1080, 1126, 1147, 1148, 1161, 1178, 1209, 1247, 1272, 1283, 1292, 1308, 1376, 1391, 1398, 1412, 1433, 1438, 1470, 1497, 1512, 1527, 1540, 1567, 1627, 1638, 1651, 1682, 3101, 3158, 3168, 3170, 3171, 3176, 3188, 3192, 3207, 3574, 3578, 3678
Zero-point energy: 625.3 kJ/mol
Entropy at 298.15 K (vibrations below 60 cm^-1 counted as 60): 497.1 J/(mol K)
Rotational constants (GHz): 0.938, 0.208, 0.207